Isomers, calculated (gas phase, 298.15 K)

C6H11NO (±0.016 eV):

{"isomer": "CC/C=C/NC(C)=O", "delta_h_relative_to_the_lowest_isomer_listed_ev": 0.000}
{"isomer": "C/C=C/C=N/CCO", "delta_h_relative_to_the_lowest_isomer_listed_ev": 1.130}
{"isomer": "CC/C=C/C=N/CO", "delta_h_relative_to_the_lowest_isomer_listed_ev": 1.134}
{"isomer": "C/N=C/C=C/COC", "delta_h_relative_to_the_lowest_isomer_listed_ev": 1.750}
{"isomer": "CC/C=C/C=N/OC", "delta_h_relative_to_the_lowest_isomer_listed_ev": 2.415}

C6H7ClO2 (±0.018 eV):

{"isomer": "CC(=O)O/C=C\\C=C/Cl", "delta_h_relative_to_the_lowest_isomer_listed_ev": 0.000}
{"isomer": "CC(=O)CCC(Cl)=C=O", "delta_h_relative_to_the_lowest_isomer_listed_ev": 0.429}
{"isomer": "C=C/C=C(\\OC)C(=O)Cl", "delta_h_relative_to_the_lowest_isomer_listed_ev": 0.702}

C10H14N6O4S3 (±0.014 eV):

{"isomer": "C[C@@H]([C@@H]1CSCS1)N(O)c1conc1NS(=O)(=O)c1c[nH]nn1", "delta_h_relative_to_the_lowest_isomer_listed_ev": 0.000}
{"isomer": "C[C@@H]([C@H]1CSCS1)N(O)c1conc1NS(=O)(=O)c1c[nH]nn1", "delta_h_relative_to_the_lowest_isomer_listed_ev": 0.106}

C9H14O4 (±0.01 eV):

{"isomer": "CC(C)/C(O)=C/C(=O)CCC(=O)O", "delta_h_relative_to_the_lowest_isomer_listed_ev": 0.000}
{"isomer": "CC(C)/C(O)=C\\C(=O)CCC(=O)O", "delta_h_relative_to_the_lowest_isomer_listed_ev": 0.451}

C12H9N3 (±0.03 eV):

{"isomer": "N#Cc1ccc(-c2ncccc2N)cc1", "delta_h_relative_to_the_lowest_isomer_listed_ev": 0.000}
{"isomer": "N#Cc1cnc(Cc2ccccc2)nc1", "delta_h_relative_to_the_lowest_isomer_listed_ev": 0.315}
{"isomer": "N#CC/C=C/C=N/c1ccc(C#N)cc1", "delta_h_relative_to_the_lowest_isomer_listed_ev": 1.353}
{"isomer": "CC#Cc1ccnc(-c2ccncc2)n1", "delta_h_relative_to_the_lowest_isomer_listed_ev": 1.617}

C13H16ClNO3 (±0.012 eV):

{"isomer": "O=C(O[C@@H]1C[C@H](Cl)CC[C@H]1NO)c1ccccc1", "delta_h_relative_to_the_lowest_isomer_listed_ev": 0.000}
{"isomer": "O=C(O[C@@H]1C[C@@H](Cl)CC[C@@H]1NO)c1ccccc1", "delta_h_relative_to_the_lowest_isomer_listed_ev": 0.101}
{"isomer": "O=C(O[C@@H]1C[C@H](Cl)CC[C@@H]1NO)c1ccccc1", "delta_h_relative_to_the_lowest_isomer_listed_ev": 0.121}
{"isomer": "O=C(O[C@@H]1C[C@@H](Cl)CC[C@H]1NO)c1ccccc1", "delta_h_relative_to_the_lowest_isomer_listed_ev": 0.139}

C3H9BrN2 (±0.013 eV):

{"isomer": "NCC[C@@H](N)Br", "delta_h_relative_to_the_lowest_isomer_listed_ev": 0.000}
{"isomer": "NC[C@@H](N)CBr", "delta_h_relative_to_the_lowest_isomer_listed_ev": 0.196}
{"isomer": "NCCNCBr", "delta_h_relative_to_the_lowest_isomer_listed_ev": 0.309}

C14H23NO3 (±0.012 eV):

{"isomer": "O=C(OC1CCNCC1)[C@@H]1C[C@@H]2CCCO[C@@H]2C1", "delta_h_relative_to_the_lowest_isomer_listed_ev": 0.000}
{"isomer": "O=C(OC1CCNCC1)[C@@H]1C[C@H]2CCCO[C@H]2C1", "delta_h_relative_to_the_lowest_isomer_listed_ev": 0.067}
{"isomer": "O=C(OC1CCNCC1)[C@@H]1C[C@H]2CCCO[C@@H]2C1", "delta_h_relative_to_the_lowest_isomer_listed_ev": 0.269}
{"isomer": "O=C(OC1CCNCC1)[C@@H]1C[C@@H]2CCCO[C@H]2C1", "delta_h_relative_to_the_lowest_isomer_listed_ev": 0.301}